## Calculated tautomers (gas phase, 298.15 K, ±0.03 eV)

tautomer A: tautomer B; ΔH (A to B) (eV); ΔG (A to B) (eV); B at equilibrium (%)
CCc1ccnc(C(=N)O)c1: CCc1ccnc(C(N)=O)c1; -0.499; -0.525; >99
CS(=O)(=O)c1cocc1C(=N)O: CS(=O)(=O)c1cocc1C(N)=O; -0.575; -0.576; >99
c1cc2c[nH]nc2cn1: c1cc2cn[nH]c2cn1; -0.175; -0.182; >99
c1cc2cnnc-2c[nH]1: c1cc2cn[nH]c2cn1; -0.747; -0.750; >99
CC(O)C(=O)C(=O)OCCc1ccccc1: CC(=O)C(O)C(=O)OCCc1ccccc1; -0.326; -0.300; >99
CC(=O)C(=O)C(O)OCCc1ccccc1: CC(=O)C(O)C(=O)OCCc1ccccc1; -0.841; -0.777; >99
CC(O)=C(O)C(=O)OCCc1ccccc1: CC(=O)C(O)C(=O)OCCc1ccccc1; -0.095; -0.083; 96
C=C(O)C(O)=C(O)OCCc1ccccc1: CC(=O)C(O)C(=O)OCCc1ccccc1; -1.424; -1.438; >99